# Calculated conformers (isolated molecules, atoms numbered as in the SMILES, hydrogens last, machine-learned potential, ±0.4 kJ/mol)

## CSc1cccc(C(=O)NCC(F)(F)F)c1

conformer  shape                                                                                                energy above the lowest (kJ/mol)
1          C1-S2-C3-C4 178°; C6-C7-C8-O9 -154°; C7-C8-N10-C11 -178°; C8-N10-C11-C12 116°; N10-C11-C12-F13 -62°  0.00
2          C1-S2-C3-C4 -180°; C6-C7-C8-O9 156°; C7-C8-N10-C11 -176°; C8-N10-C11-C12 101°; N10-C11-C12-F13 -61°  0.12
3          C1-S2-C3-C4 -177°; C6-C7-C8-O9 159°; C7-C8-N10-C11 -176°; C8-N10-C11-C12 104°; N10-C11-C12-F13 -61°  0.13
4          C1-S2-C3-C4 59°; C6-C7-C8-O9 -21°; C7-C8-N10-C11 178°; C8-N10-C11-C12 -109°; N10-C11-C12-F13 -179°   6.27

## C/C=C/C=C/C=C/CCl

conformer  shape                                                    energy above the lowest (kJ/mol)
1          C2-C3-C4-C5 -179°; C4-C5-C6-C7 -179°; C6-C7-C8-Cl9 117°  0.00
2          C2-C3-C4-C5 -180°; C4-C5-C6-C7 -180°; C6-C7-C8-Cl9 0°    3.75
3          C2-C3-C4-C5 179°; C4-C5-C6-C7 -29°; C6-C7-C8-Cl9 -114°   12.87
4          C2-C3-C4-C5 -179°; C4-C5-C6-C7 27°; C6-C7-C8-Cl9 -118°   12.98
5          C2-C3-C4-C5 179°; C4-C5-C6-C7 -32°; C6-C7-C8-Cl9 0°      16.97

## C/C=C/C=C/C=C\CCl

conformer  shape                                                  energy above the lowest (kJ/mol)
1          C2-C3-C4-C5 179°; C4-C5-C6-C7 179°; C6-C7-C8-Cl9 111°  0.00
2          C2-C3-C4-C5 178°; C4-C5-C6-C7 -39°; C6-C7-C8-Cl9 101°  8.72
3          C2-C3-C4-C5 -179°; C4-C5-C6-C7 40°; C6-C7-C8-Cl9 134°  12.05
4          C2-C3-C4-C5 -28°; C4-C5-C6-C7 179°; C6-C7-C8-Cl9 110°  12.99
5          C2-C3-C4-C5 33°; C4-C5-C6-C7 39°; C6-C7-C8-Cl9 -102°   22.08